Bond lengths and angles, calculated (isolated molecules, atoms numbered as in the SMILES, hydrogens last)

CP(C)[C@@H]1CCC[C@@H]([Si](C)(C)C)[C@@H]1/C=N/OB(O)O:

| bond | length (Å) |
| --- | --- |
| C1-P2 | 1.838 |
| P2-C3 | 1.839 |
| P2-C4 | 1.859 |
| C4-C5 | 1.531 |
| C5-C6 | 1.525 |
| C6-C7 | 1.523 |
| C7-C8 | 1.535 |
| C8-Si9 | 1.898 |
| Si9-C10 | 1.869 |
| Si9-C11 | 1.870 |
| Si9-C12 | 1.874 |
| C8-C13 | 1.550 |
| C13-C14 | 1.498 |
| C14=N15 | 1.273 |
| N15-O16 | 1.409 |
| O16-B17 | 1.394 |
| B17-O18 | 1.358 |
| B17-O19 | 1.351 |
| C13-C4 | 1.543 |
| C1-H20 | 1.089 |
| C1-H21 | 1.090 |
| C1-H22 | 1.093 |
| C3-H23 | 1.089 |
| C3-H24 | 1.092 |
| C3-H25 | 1.090 |
| C4-H26 | 1.095 |
| C5-H27 | 1.095 |
| C5-H28 | 1.092 |
| C6-H29 | 1.094 |
| C6-H30 | 1.091 |
| C7-H31 | 1.095 |
| C7-H32 | 1.091 |
| C8-H33 | 1.099 |
| C10-H34 | 1.091 |
| C10-H35 | 1.091 |
| C10-H36 | 1.091 |
| C11-H37 | 1.091 |
| C11-H38 | 1.092 |
| C11-H39 | 1.091 |
| C12-H40 | 1.090 |
| C12-H41 | 1.092 |
| C12-H42 | 1.091 |
| C13-H43 | 1.093 |
| C14-H44 | 1.087 |
| O18-H45 | 0.957 |
| O19-H46 | 0.962 |

| angle | value (degrees) |
| --- | --- |
| C1-P2-C3 | 98.4 |
| C1-P2-C4 | 99.9 |
| C3-P2-C4 | 99.0 |
| P2-C4-C5 | 110.2 |
| P2-C4-C13 | 111.1 |
| C5-C4-C13 | 112.2 |
| C4-C5-C6 | 111.7 |
| C5-C6-C7 | 110.4 |
| C6-C7-C8 | 112.1 |
| C7-C8-Si9 | 115.8 |
| C7-C8-C13 | 111.8 |
| Si9-C8-C13 | 113.3 |
| C8-Si9-C10 | 108.4 |
| C8-Si9-C11 | 106.6 |

CP(C)[C@@H]1CCC[C@@H]([Si](C)(C)C)[C@H]1/C=N/OB(O)O:

| bond | length (Å) |
| --- | --- |
| C1-P2 | 1.839 |
| P2-C3 | 1.838 |
| P2-C4 | 1.864 |
| C4-C5 | 1.534 |
| C5-C6 | 1.525 |
| C6-C7 | 1.526 |
| C7-C8 | 1.535 |
| C8-Si9 | 1.892 |
| Si9-C10 | 1.870 |
| Si9-C11 | 1.869 |
| Si9-C12 | 1.871 |
| C8-C13 | 1.546 |
| C13-C14 | 1.496 |
| C14=N15 | 1.274 |
| N15-O16 | 1.409 |
| O16-B17 | 1.387 |
| B17-O18 | 1.357 |
| B17-O19 | 1.357 |
| C13-C4 | 1.547 |
| C1-H20 | 1.092 |
| C1-H21 | 1.089 |
| C1-H22 | 1.090 |
| C3-H23 | 1.088 |
| C3-H24 | 1.092 |
| C3-H25 | 1.090 |
| C4-H26 | 1.097 |
| C5-H27 | 1.091 |
| C5-H28 | 1.094 |
| C6-H29 | 1.093 |
| C6-H30 | 1.091 |
| C7-H31 | 1.092 |
| C7-H32 | 1.095 |
| C8-H33 | 1.099 |
| C10-H34 | 1.091 |
| C10-H35 | 1.091 |
| C10-H36 | 1.091 |
| C11-H37 | 1.091 |
| C11-H38 | 1.091 |
| C11-H39 | 1.092 |
| C12-H40 | 1.092 |
| C12-H41 | 1.091 |
| C12-H42 | 1.091 |
| C13-H43 | 1.092 |
| C14-H44 | 1.087 |
| O18-H45 | 0.957 |
| O19-H46 | 0.963 |

| angle | value (degrees) |
| --- | --- |
| C1-P2-C3 | 98.1 |
| C1-P2-C4 | 98.8 |
| C3-P2-C4 | 99.1 |
| P2-C4-C5 | 112.1 |
| P2-C4-C13 | 110.0 |
| C5-C4-C13 | 111.1 |
| C4-C5-C6 | 112.5 |
| C5-C6-C7 | 110.7 |
| C6-C7-C8 | 111.6 |
| C7-C8-Si9 | 113.0 |
| C7-C8-C13 | 111.6 |
| Si9-C8-C13 | 114.4 |
| C8-Si9-C10 | 107.6 |
| C8-Si9-C11 | 109.1 |

C[Si](C)(C)[C@@H]1CSC[C@H]2CCN(C(N)=O)C[C@@H]21:

| bond | length (Å) |
| --- | --- |
| C1-Si2 | 1.870 |
| Si2-C3 | 1.871 |
| Si2-C4 | 1.875 |
| Si2-C5 | 1.910 |
| C5-C6 | 1.531 |
| C6-S7 | 1.806 |
| S7-C8 | 1.805 |
| C8-C9 | 1.523 |
| C9-C10 | 1.530 |
| C10-C11 | 1.522 |
| C11-N12 | 1.458 |
| N12-C13 | 1.376 |
| C13-N14 | 1.388 |
| C13=O15 | 1.219 |
| N12-C16 | 1.455 |
| C16-C17 | 1.529 |
| C17-C5 | 1.540 |
| C17-C9 | 1.535 |
| C1-H18 | 1.090 |
| C1-H19 | 1.091 |
| C1-H20 | 1.091 |
| C3-H21 | 1.092 |
| C3-H22 | 1.090 |
| C3-H23 | 1.091 |
| C4-H24 | 1.092 |
| C4-H25 | 1.092 |
| C4-H26 | 1.090 |
| C5-H27 | 1.101 |
| C6-H28 | 1.089 |
| C6-H29 | 1.094 |
| C8-H30 | 1.090 |
| C8-H31 | 1.093 |
| C9-H32 | 1.094 |
| C10-H33 | 1.093 |
| C10-H34 | 1.092 |
| C11-H35 | 1.093 |
| C11-H36 | 1.085 |
| N14-H37 | 1.006 |
| N14-H38 | 1.005 |
| C16-H39 | 1.093 |
| C16-H40 | 1.088 |
| C17-H41 | 1.100 |

| angle | value (degrees) |
| --- | --- |
| C1-Si2-C3 | 108.2 |
| C1-Si2-C4 | 107.6 |
| C1-Si2-C5 | 108.2 |
| C3-Si2-C4 | 108.2 |
| C3-Si2-C5 | 116.4 |
| C4-Si2-C5 | 107.9 |
| Si2-C5-C6 | 112.6 |
| Si2-C5-C17 | 118.9 |
| C6-C5-C17 | 109.6 |
| C5-C6-S7 | 112.4 |
| C6-S7-C8 | 96.4 |
| S7-C8-C9 | 113.4 |
| C8-C9-C10 | 109.9 |
| C8-C9-C17 | 111.9 |

C[Si](C)(C)[C@@H]1CSC[C@H]2CCN(C(N)=O)C[C@H]21:

| bond | length (Å) |
| --- | --- |
| C1-Si2 | 1.865 |
| Si2-C3 | 1.871 |
| Si2-C4 | 1.871 |
| Si2-C5 | 1.897 |
| C5-C6 | 1.527 |
| C6-S7 | 1.817 |
| S7-C8 | 1.819 |
| C8-C9 | 1.524 |
| C9-C10 | 1.534 |
| C10-C11 | 1.524 |
| C11-N12 | 1.458 |
| N12-C13 | 1.375 |
| C13-N14 | 1.386 |
| C13=O15 | 1.220 |
| N12-C16 | 1.456 |
| C16-C17 | 1.529 |
| C17-C5 | 1.548 |
| C17-C9 | 1.542 |
| C1-H18 | 1.092 |
| C1-H19 | 1.092 |
| C1-H20 | 1.091 |
| C3-H21 | 1.091 |
| C3-H22 | 1.091 |
| C3-H23 | 1.091 |
| C4-H24 | 1.091 |
| C4-H25 | 1.091 |
| C4-H26 | 1.091 |
| C5-H27 | 1.098 |
| C6-H28 | 1.091 |
| C6-H29 | 1.090 |
| C8-H30 | 1.090 |
| C8-H31 | 1.090 |
| C9-H32 | 1.093 |
| C10-H33 | 1.092 |
| C10-H34 | 1.093 |
| C11-H35 | 1.092 |
| C11-H36 | 1.086 |
| N14-H37 | 1.006 |
| N14-H38 | 1.005 |
| C16-H39 | 1.093 |
| C16-H40 | 1.085 |
| C17-H41 | 1.096 |

| angle | value (degrees) |
| --- | --- |
| C1-Si2-C3 | 109.4 |
| C1-Si2-C4 | 109.5 |
| C1-Si2-C5 | 111.2 |
| C3-Si2-C4 | 109.4 |
| C3-Si2-C5 | 108.7 |
| C4-Si2-C5 | 108.7 |
| Si2-C5-C6 | 110.1 |
| Si2-C5-C17 | 112.2 |
| C6-C5-C17 | 112.1 |
| C5-C6-S7 | 113.2 |
| C6-S7-C8 | 99.5 |
| S7-C8-C9 | 111.6 |
| C8-C9-C10 | 112.1 |
| C8-C9-C17 | 111.5 |

CS(=O)(=O)c1ccc(OC[C@@H]2CC[C@@H]3C[C@@H]3C2)cc1:

| bond | length (Å) |
| --- | --- |
| C1-S2 | 1.769 |
| S2=O3 | 1.434 |
| S2=O4 | 1.434 |
| S2-C5 | 1.757 |
| C5:C6 | 1.387 |
| C6:C7 | 1.391 |
| C7:C8 | 1.395 |
| C8-O9 | 1.351 |
| O9-C10 | 1.424 |
| C10-C11 | 1.511 |
| C11-C12 | 1.525 |
| C12-C13 | 1.525 |
| C13-C14 | 1.511 |
| C14-C15 | 1.500 |
| C15-C16 | 1.507 |
| C16-C17 | 1.520 |
| C8:C18 | 1.400 |
| C18:C19 | 1.381 |
| C19:C5 | 1.396 |
| C17-C11 | 1.528 |
| C16-C14 | 1.511 |
| C1-H20 | 1.086 |
| C1-H21 | 1.086 |
| C1-H22 | 1.088 |
| C6-H23 | 1.081 |
| C7-H24 | 1.078 |
| C10-H25 | 1.094 |
| C10-H26 | 1.096 |
| C11-H27 | 1.095 |
| C12-H28 | 1.094 |
| C12-H29 | 1.092 |
| C13-H30 | 1.093 |
| C13-H31 | 1.092 |
| C14-H32 | 1.082 |
| C15-H33 | 1.082 |
| C15-H34 | 1.079 |
| C16-H35 | 1.081 |
| C17-H36 | 1.089 |
| C17-H37 | 1.095 |
| C18-H38 | 1.080 |
| C19-H39 | 1.081 |

| angle | value (degrees) |
| --- | --- |
| C1-S2-O3 | 107.4 |
| C1-S2-O4 | 107.4 |
| C1-S2-C5 | 103.7 |
| O3-S2-O4 | 120.7 |
| O3-S2-C5 | 108.1 |
| O4-S2-C5 | 108.2 |
| S2-C5-C6 | 119.6 |
| S2-C5-C19 | 119.7 |
| C6-C5-C19 | 120.6 |
| C5-C6-C7 | 120.1 |
| C6-C7-C8 | 119.4 |
| C7-C8-O9 | 124.2 |
| C7-C8-C18 | 120.2 |
| O9-C8-C18 | 115.5 |

CS(=O)(=O)c1ccc(OC[C@@H]2CC[C@@H]3C[C@H]3C2)cc1:

| bond | length (Å) |
| --- | --- |
| C1-S2 | 1.768 |
| S2=O3 | 1.434 |
| S2=O4 | 1.434 |
| S2-C5 | 1.757 |
| C5:C6 | 1.387 |
| C6:C7 | 1.392 |
| C7:C8 | 1.395 |
| C8-O9 | 1.351 |
| O9-C10 | 1.424 |
| C10-C11 | 1.512 |
| C11-C12 | 1.554 |
| C12-C13 | 1.568 |
| C13-C14 | 1.505 |
| C14-C15 | 1.507 |
| C15-C16 | 1.507 |
| C16-C17 | 1.503 |
| C8:C18 | 1.400 |
| C18:C19 | 1.381 |
| C19:C5 | 1.396 |
| C17-C11 | 1.573 |
| C16-C14 | 1.499 |
| C1-H20 | 1.086 |
| C1-H21 | 1.088 |
| C1-H22 | 1.086 |
| C6-H23 | 1.081 |
| C7-H24 | 1.078 |
| C10-H25 | 1.096 |
| C10-H26 | 1.095 |
| C11-H27 | 1.093 |
| C12-H28 | 1.089 |
| C12-H29 | 1.093 |
| C13-H30 | 1.090 |
| C13-H31 | 1.090 |
| C14-H32 | 1.086 |
| C15-H33 | 1.081 |
| C15-H34 | 1.081 |
| C16-H35 | 1.085 |
| C17-H36 | 1.094 |
| C17-H37 | 1.091 |
| C18-H38 | 1.080 |
| C19-H39 | 1.081 |

| angle | value (degrees) |
| --- | --- |
| C1-S2-O3 | 107.3 |
| C1-S2-O4 | 107.4 |
| C1-S2-C5 | 103.8 |
| O3-S2-O4 | 120.7 |
| O3-S2-C5 | 108.2 |
| O4-S2-C5 | 108.1 |
| S2-C5-C6 | 119.6 |
| S2-C5-C19 | 119.7 |
| C6-C5-C19 | 120.6 |
| C5-C6-C7 | 120.1 |
| C6-C7-C8 | 119.4 |
| C7-C8-O9 | 124.3 |
| C7-C8-C18 | 120.2 |
| O9-C8-C18 | 115.5 |